Interaction energies (computed, gas phase, molecules kept rigid in the shapes that they have in contact, zero with the same shapes far apart, from a machine-learned potential, ±0.004 eV):

[Cl-] and C1CCCCC1, Cl···H:

distance (Å)  energy (eV)
2.24          -0.272
2.44          -0.343
2.64          -0.361
2.84          -0.350
3.04          -0.325
3.34          -0.277
3.64          -0.229
4.14          -0.161
4.64          -0.114
5.64          -0.060
6.64          -0.029
8.64          -0.010

NN1CC1 and S, N···S:

distance (Å)  energy (eV)
2.96          -0.084
3.16          -0.179
3.36          -0.201
3.56          -0.188
3.76          -0.163
4.06          -0.122
4.36          -0.088
4.86          -0.050
5.36          -0.030
6.36          -0.011
7.36          -0.005
9.36          -0.001

CO and c1ccc2[nH]ccc2c1, O···H:

distance (Å)  energy (eV)
1.53          -0.091
1.73          -0.249
1.93          -0.283
2.13          -0.265
2.33          -0.232
2.63          -0.179
2.93          -0.136
3.43          -0.087
3.93          -0.058
4.93          -0.029
5.93          -0.016
7.93          -0.007

[NH4+] and COC=O, H···O:

distance (Å)  energy (eV)
1.18          -0.528
1.38          -1.041
1.58          -1.147
1.78          -1.092
1.98          -0.980
2.28          -0.799
2.58          -0.647
3.08          -0.468
3.58          -0.354
4.58          -0.223
5.58          -0.153
7.58          -0.086

N and O=c1cc[nH]c(=O)[nH]1, N···H:

distance (Å)  energy (eV)
1.52          -0.214
1.72          -0.437
1.92          -0.487
2.12          -0.460
2.32          -0.403
2.62          -0.309
2.92          -0.230
3.42          -0.139
3.92          -0.085
4.92          -0.037
5.92          -0.018
7.92          -0.006

C=C(O)CF and FC(F)F, C···C:

distance (Å)  energy (eV)
3.02          -0.064
3.22          -0.155
3.42          -0.175
3.62          -0.165
3.82          -0.143
4.12          -0.110
4.42          -0.082
4.92          -0.051
5.42          -0.033
6.42          -0.015
7.42          -0.009
9.42          -0.003